## Effects of one substituent, calculated (gas phase, 298.15 K, from a machine-learned potential, ±2 kJ/mol)

### Bond dissociation enthalpy

| substituent | molecule | product | bond dissociation enthalpy (kJ/mol) |
| --- | --- | --- | --- |
| methylthio | CSc1cccc(NC(=O)CC(F)(F)F)c1 | CSc1cccc([N]C(=O)CC(F)(F)F)c1 + [H] | 401 |
| H | O=C(CC(F)(F)F)Nc1ccccc1 | O=C(CC(F)(F)F)[N]c1ccccc1 + [H] | 404 |
| tert-butyl | CC(C)(C)c1cccc(NC(=O)CC(F)(F)F)c1 | CC(C)(C)c1cccc([N]C(=O)CC(F)(F)F)c1 + [H] | 404 |
| methyl | Cc1cccc(NC(=O)CC(F)(F)F)c1 | Cc1cccc([N]C(=O)CC(F)(F)F)c1 + [H] | 404 |
| hydroxy | O=C(CC(F)(F)F)Nc1cccc(O)c1 | O=C(CC(F)(F)F)[N]c1cccc(O)c1 + [H] | 404 |
| amino | Nc1cccc(NC(=O)CC(F)(F)F)c1 | Nc1cccc([N]C(=O)CC(F)(F)F)c1 + [H] | 404 |
| mercapto | O=C(CC(F)(F)F)Nc1cccc(S)c1 | O=C(CC(F)(F)F)[N]c1cccc(S)c1 + [H] | 405 |
| hydroxymethyl | O=C(CC(F)(F)F)Nc1cccc(CO)c1 | O=C(CC(F)(F)F)[N]c1cccc(CO)c1 + [H] | 406 |
| carbamoyl | NC(=O)c1cccc(NC(=O)CC(F)(F)F)c1 | NC(=O)c1cccc([N]C(=O)CC(F)(F)F)c1 + [H] | 406 |
| acetoxy | CC(=O)Oc1cccc(NC(=O)CC(F)(F)F)c1 | CC(=O)Oc1cccc([N]C(=O)CC(F)(F)F)c1 + [H] | 407 |
| fluoro | O=C(CC(F)(F)F)Nc1cccc(F)c1 | O=C(CC(F)(F)F)[N]c1cccc(F)c1 + [H] | 408 |
| methoxycarbonyl | COC(=O)c1cccc(NC(=O)CC(F)(F)F)c1 | COC(=O)c1cccc([N]C(=O)CC(F)(F)F)c1 + [H] | 411 |
| trifluoromethyl | O=C(CC(F)(F)F)Nc1cccc(C(F)(F)F)c1 | O=C(CC(F)(F)F)[N]c1cccc(C(F)(F)F)c1 + [H] | 412 |
| cyano | N#Cc1cccc(NC(=O)CC(F)(F)F)c1 | N#Cc1cccc([N]C(=O)CC(F)(F)F)c1 + [H] | 412 |
| acetamido | CC(=O)Nc1cccc(NC(=O)CC(F)(F)F)c1 | CC(=O)Nc1cccc([N]C(=O)CC(F)(F)F)c1 + [H] | 414 |
| nitro | O=C(CC(F)(F)F)Nc1cccc([N+](=O)[O-])c1 | O=C(CC(F)(F)F)[N]c1cccc([N+](=O)[O-])c1 + [H] | 417 |
| acetyl | CC(=O)c1cccc(NC(=O)CC(F)(F)F)c1 | CC(=O)c1cccc([N]C(=O)CC(F)(F)F)c1 + [H] | 418 |
| ethynyl | C#Cc1cccc(NC(=O)CC(F)(F)F)c1 | C#Cc1cccc([N]C(=O)CC(F)(F)F)c1 + [H] | 418 |
| chloro | O=C(CC(F)(F)F)Nc1cccc(Cl)c1 | O=C(CC(F)(F)F)[N]c1cccc(Cl)c1 + [H] | 419 |
| formyl | O=Cc1cccc(NC(=O)CC(F)(F)F)c1 | O=Cc1cccc([N]C(=O)CC(F)(F)F)c1 + [H] | 420 |

| substituent | molecule | product | bond dissociation enthalpy (kJ/mol) |
| --- | --- | --- | --- |
| 2-furyl | C#CCc1ccco1 | [C]#CCc1ccco1 + [H] | 552 |
| dimethylamino | C#CCN(C)C | [C]#CCN(C)C + [H] | 554 |
| 4-methylphenyl | C#CCc1ccc(C)cc1 | [C]#CCc1ccc(C)cc1 + [H] | 556 |
| methoxy | C#CCOC | [C]#CCOC + [H] | 556 |
| 4-nitrophenyl | C#CCc1ccc([N+](=O)[O-])cc1 | [C]#CCc1ccc([N+](=O)[O-])cc1 + [H] | 557 |
| hydroxymethyl | C#CCCO | [C]#CCCO + [H] | 557 |
| methylthio | C#CCSC | [C]#CCSC + [H] | 557 |
| methyl | C#CCC | [C]#CCC + [H] | 557 |
| hydroxy | C#CCO | [C]#CCO + [H] | 558 |
| 2-oxopropyl | C#CCCC(C)=O | [C]#CCCC(C)=O + [H] | 558 |
| methoxymethyl | C#CCCOC | [C]#CCCOC + [H] | 558 |
| isopropenyl | C#CCC(=C)C | [C]#CCC(=C)C + [H] | 558 |
| fluoromethyl | C#CCCF | [C]#CCCF + [H] | 559 |
| 4-cyanophenyl | C#CCc1ccc(C#N)cc1 | [C]#CCc1ccc(C#N)cc1 + [H] | 559 |
| acetyl | C#CCC(C)=O | [C]#CCC(C)=O + [H] | 559 |
| cyanomethyl | C#CCCC#N | [C]#CCCC#N + [H] | 560 |
| fluoro | C#CCF | [C]#CCF + [H] | 560 |
| carboxy | C#CCC(=O)O | [C]#CCC(=O)O + [H] | 560 |
| methylsulfinyl | C#CCS(C)=O | [C]#CCS(C)=O + [H] | 560 |
| trifluoromethoxy | C#CCOC(F)(F)F | [C]#CCOC(F)(F)F + [H] | 561 |

### Proton affinity

| substituent | molecule | product | proton affinity (kJ/mol) |
| --- | --- | --- | --- |
| cyano | N#CN1CCC(C(F)(F)F)CC1 | N#C[NH+]1CCC(C(F)(F)F)CC1 | 792 |
| nitro | O=[N+]([O-])N1CCC(C(F)(F)F)CC1 | O=[N+]([O-])[NH+]1CCC(C(F)(F)F)CC1 | 810 |
| fluoro | FN1CCC(C(F)(F)F)CC1 | F[NH+]1CCC(C(F)(F)F)CC1 | 855 |
| ethynyl | C#CN1CCC(C(F)(F)F)CC1 | C#C[NH+]1CCC(C(F)(F)F)CC1 | 862 |
| bromo | FC(F)(F)C1CCN(Br)CC1 | FC(F)(F)C1CC[NH+](Br)CC1 | 879 |
| hydroxy | ON1CCC(C(F)(F)F)CC1 | O[NH+]1CCC(C(F)(F)F)CC1 | 887 |
| mercapto | FC(F)(F)C1CCN(S)CC1 | FC(F)(F)C1CC[NH+](S)CC1 | 887 |
| methoxy | CON1CCC(C(F)(F)F)CC1 | CO[NH+]1CCC(C(F)(F)F)CC1 | 903 |
| vinyl | C=CN1CCC(C(F)(F)F)CC1 | C=C[NH+]1CCC(C(F)(F)F)CC1 | 911 |
| amino | NN1CCC(C(F)(F)F)CC1 | N[NH+]1CCC(C(F)(F)F)CC1 | 918 |
| methylthio | CSN1CCC(C(F)(F)F)CC1 | CS[NH+]1CCC(C(F)(F)F)CC1 | 920 |
| H | FC(F)(F)C1CCNCC1 | FC(F)(F)C1CC[NH2+]CC1 | 921 |
| acetamido | CC(=O)NN1CCC(C(F)(F)F)CC1 | CC(=O)N[NH+]1CCC(C(F)(F)F)CC1 | 921 |
| hydroxymethyl | OCN1CCC(C(F)(F)F)CC1 | OC[NH+]1CCC(C(F)(F)F)CC1 | 927 |
| phenyl | FC(F)(F)C1CCN(c2ccccc2)CC1 | FC(F)(F)C1CC[NH+](c2ccccc2)CC1 | 937 |
| cyclopropyl | FC(F)(F)C1CCN(C2CC2)CC1 | FC(F)(F)C1CC[NH+](C2CC2)CC1 | 939 |
| ethyl | CCN1CCC(C(F)(F)F)CC1 | CC[NH+]1CCC(C(F)(F)F)CC1 | 949 |
| aminomethyl | NCN1CCC(C(F)(F)F)CC1 | NC[NH+]1CCC(C(F)(F)F)CC1 | 956 |
| benzyl | FC(F)(F)C1CCN(Cc2ccccc2)CC1 | FC(F)(F)C1CC[NH+](Cc2ccccc2)CC1 | 956 |
| tert-butyl | CC(C)(C)N1CCC(C(F)(F)F)CC1 | CC(C)(C)[NH+]1CCC(C(F)(F)F)CC1 | 967 |